# Electron affinities of radicals, calculated (isolated molecules, 298.15 K, machine-learned potential, ±0.6 kcal/mol)

radical,anion,electron affinity (kcal/mol)
[NH]CC=CCC1CC1,[NH-]CC=CCC1CC1,19.9
NC(=O)[C]1C=CCCC1Cc1ccccc1,NC(=O)[C-]1C=CCCC1Cc1ccccc1,34.3
C#Cc1cccc(Cl)c1NC([CH2])=O,C#Cc1cccc(Cl)c1NC([CH2-])=O,46.6
COc1cc2ccc([O])cc2o1,COc1cc2ccc([O-])cc2o1,47.1
[CH2]C(=O)OCC(CC=O)OC(F)(F)F,[CH2-]C(=O)OCC(CC=O)OC(F)(F)F,54.6
CC(=O)OCC([CH]C=O)OC(F)(F)F,CC(=O)OCC([CH-]C=O)OC(F)(F)F,61.5
CN(Cc1ccccc1)C(=O)[CH]C=O,CN(Cc1ccccc1)C(=O)[CH-]C=O,63.7
[CH2]S(=O)(=O)c1nc(-c2ccccc2)co1,[CH2-]S(=O)(=O)c1nc(-c2ccccc2)co1,64.9
C#Cc1cccc(Cl)c1[N]C(C)=O,C#Cc1cccc(Cl)c1[N-]C(C)=O,67.1
[NH]C(=O)C1C=CCCC1Cc1ccccc1,[NH-]C(=O)C1C=CCCC1Cc1ccccc1,72.1
[O]C(=O)c1ccc2nc(C=O)[nH]c2c1,O=Cc1nc2ccc(C(=O)[O-])cc2[nH]1,89.6
O=CC1=Nc2ccc(C(=O)O)cc2[N]1,O=Cc1nc2ccc(C(=O)O)cc2[n-]1,92.9